Computed conformers (gas phase, atoms numbered as in the SMILES, hydrogens last, ±0.1 kcal/mol)

CN(c1ccccc1)c1ncnc(OCc2nnns2)n1

conformer	shape	relative energy (kcal/mol)
1	C1-N2-C3-C4 -129°; C1-N2-C9-N10 5°; N12-C13-O14-C15 174°; C13-O14-C15-C16 81°; O14-C15-C16-N17 115°	0.00
2	C1-N2-C3-C4 -54°; C1-N2-C9-N10 -4°; N12-C13-O14-C15 178°; C13-O14-C15-C16 75°; O14-C15-C16-N17 -167°	0.36
3	C1-N2-C3-C4 97°; C1-N2-C9-N10 2°; N12-C13-O14-C15 175°; C13-O14-C15-C16 76°; O14-C15-C16-N17 -169°	0.47

CC(=O)O[C@@](O)(C#N)C[Si](C)(C)C

conformer	shape	relative energy (kcal/mol)
1	C1-C2-O4-C5 -178°; C2-O4-C5-O6 -55°; O4-C5-O6-H17 64°; O4-C5-C9-Si10 72°; C5-C9-Si10-C11 -162°; hydrogen bond O6-H···O3 2.00 Å	0.00
2	C1-C2-O4-C5 -176°; C2-O4-C5-O6 -56°; O4-C5-O6-H17 61°; O4-C5-C9-Si10 -178°; C5-C9-Si10-C11 71°; hydrogen bond O6-H···O3 1.97 Å	0.44
3	C1-C2-O4-C5 -176°; C2-O4-C5-O6 -57°; O4-C5-O6-H17 64°; O4-C5-C9-Si10 53°; C5-C9-Si10-C11 -80°; hydrogen bond O6-H···O3 2.01 Å	0.56
4	C1-C2-O4-C5 -178°; C2-O4-C5-O6 56°; O4-C5-O6-H17 -70°; O4-C5-C9-Si10 -48°; C5-C9-Si10-C11 -177°; hydrogen bond O6-H···O3 2.07 Å	2.86
5	C1-C2-O4-C5 179°; C2-O4-C5-O6 55°; O4-C5-O6-H17 -66°; O4-C5-C9-Si10 173°; C5-C9-Si10-C11 47°; hydrogen bond O6-H···O3 2.00 Å	2.86

[SiH3]CC1CC1

conformer	shape	relative energy (kcal/mol)
1	Si1-C2-C3-C4 -84°	0.00
2	Si1-C2-C3-C4 36°	1.32

CP(C)[C@@H]1NC(=O)[C@H]1CC(=O)O

conformer	shape	relative energy (kcal/mol)
1	C1-P2-C4-N5 -169°; C6-C8-C9-C10 177°; C8-C9-C10-O11 6°; C9-C10-O12-H24 -179°	0.00
2	C1-P2-C4-N5 41°; C6-C8-C9-C10 48°; C8-C9-C10-O11 6°; C9-C10-O12-H24 180°	0.47
3	C1-P2-C4-N5 43°; C6-C8-C9-C10 -79°; C8-C9-C10-O11 -133°; C9-C10-O12-H24 -1°; hydrogen bond O12-H···O7 1.80 Å	0.88
4	C1-P2-C4-N5 48°; C6-C8-C9-C10 180°; C8-C9-C10-O11 13°; C9-C10-O12-H24 -178°	0.89
5	C1-P2-C4-N5 -77°; C6-C8-C9-C10 48°; C8-C9-C10-O11 7°; C9-C10-O12-H24 179°	1.29

CC[C@@H]1CNC[C@@H](Nc2nc(C(C)(C)C)cs2)[C@H]1CNCCO

conformer	shape	relative energy (kcal/mol)
1	C1-C2-C3-C4 -59°; C6-C7-N8-C9 -71°; C7-N8-C9-N10 155°; N10-C11-C12-C13 58°; C7-C18-C19-N20 60°; C2 on C3 axial; N8 on C7 equatorial; C19 on C18 axial; hydrogen bond N8-H···O23 1.98 Å; hydrogen bond O23-H···N10 2.16 Å	0.00
2	C1-C2-C3-C4 -136°; C6-C7-N8-C9 -128°; C7-N8-C9-N10 -138°; N10-C11-C12-C13 58°; C7-C18-C19-N20 -49°; C2 on C3 equatorial; N8 on C7 axial; C19 on C18 equatorial	0.42
3	C1-C2-C3-C4 -144°; C6-C7-N8-C9 -128°; C7-N8-C9-N10 -13°; N10-C11-C12-C13 -178°; C7-C18-C19-N20 -146°; C2 on C3 equatorial; N8 on C7 axial; C19 on C18 equatorial	2.10
4	C1-C2-C3-C4 64°; C6-C7-N8-C9 -67°; C7-N8-C9-N10 -19°; N10-C11-C12-C13 -61°; C7-C18-C19-N20 73°; hydrogen bond O23-H···N20 2.16 Å	2.54
5	C1-C2-C3-C4 72°; C6-C7-N8-C9 -82°; C7-N8-C9-N10 17°; N10-C11-C12-C13 -180°; C7-C18-C19-N20 -170°; C2 on C3 axial; N8 on C7 equatorial; C19 on C18 axial; hydrogen bond O23-H···N20 2.23 Å	4.15

CC[C@@H]1CNC[C@H](Nc2nc(C(C)(C)C)cs2)[C@@H]1CNCCO

conformer	shape	relative energy (kcal/mol)
1	C1-C2-C3-C4 -83°; C6-C7-N8-C9 75°; C7-N8-C9-N10 28°; N10-C11-C12-C13 -180°; C7-C18-C19-N20 56°; C2 on C3 axial; N8 on C7 axial; C19 on C18 equatorial	0.00
2	C1-C2-C3-C4 -78°; C6-C7-N8-C9 109°; C7-N8-C9-N10 -155°; N10-C11-C12-C13 179°; C7-C18-C19-N20 66°; C2 on C3 axial; N8 on C7 axial; C19 on C18 equatorial	0.56
3	C1-C2-C3-C4 -81°; C6-C7-N8-C9 145°; C7-N8-C9-N10 -17°; N10-C11-C12-C13 -59°; C7-C18-C19-N20 178°; C2 on C3 axial; N8 on C7 axial; C19 on C18 equatorial	0.69
4	C1-C2-C3-C4 -74°; C6-C7-N8-C9 94°; C7-N8-C9-N10 164°; N10-C11-C12-C13 60°; C7-C18-C19-N20 53°; C2 on C3 axial; N8 on C7 axial; C19 on C18 equatorial	0.98
5	C1-C2-C3-C4 -77°; C6-C7-N8-C9 122°; C7-N8-C9-N10 23°; N10-C11-C12-C13 67°; C7-C18-C19-N20 63°; C2 on C3 axial; N8 on C7 axial; C19 on C18 equatorial; hydrogen bond N20-H···N10 2.28 Å	1.82